Reaction enthalpies from bond strengths (calculated, isolated molecules, 298.15 K, bond dissociation enthalpies in kJ/mol, ±2 kJ/mol)

NCCc1ccncc1 + methane, C → CNCCc1ccncc1 + hydrogen, [H][H]: ΔH 78.9 kJ/mol
  broken: N-H in NCCc1ccncc1 420.1, C-H in methane, C 438.0
  formed: N-C in CNCCc1ccncc1 343.8, H-H in hydrogen, [H][H] 435.4